## Enthalpies of isomers (calculated, isolated molecules, 298.15 K, from a machine-learned potential, ±0.3 kcal/mol)

### C19H20BNO3

| isomer | relative enthalpy (kcal/mol) |
| --- | --- |
| OB(O)[C@@H]1CC[C@@H]2O[C@H](C#Cc3cncc4ccccc34)C[C@@H]2C1 | 2.3 |
| OB(O)[C@@H]1CC[C@@H]2O[C@@H](C#Cc3cncc4ccccc34)C[C@@H]2C1 | 0.7 |
| OB(O)[C@@H]1CC[C@@H]2O[C@@H](C#Cc3cncc4ccccc34)C[C@H]2C1 | 0.1 |
| OB(O)[C@@H]1CC[C@H]2O[C@@H](C#Cc3cncc4ccccc34)C[C@@H]2C1 | 0.0 |

### C6H6FN

| isomer | relative enthalpy (kcal/mol) |
| --- | --- |
| C#CC/N=C\C=C/F | 3.0 |
| C#CC/N=C\C=C\F | 2.6 |
| C#CC/N=C/C=C\F | 0.0 |
| C#CC/N=C/C=C/F | 0.0 |

### C17H23N3O

| isomer | relative enthalpy (kcal/mol) |
| --- | --- |
| O=C(N[C@@H]1C[C@@H]2CCC[C@H]2N1)N1CCCc2ccccc21 | 10.1 |
| O=C(N[C@@H]1C[C@H]2CCC[C@@H]2N1)N1CCCc2ccccc21 | 9.7 |
| O=C(N[C@@H]1C[C@H]2CCC[C@H]2N1)N1CCCc2ccccc21 | 0.3 |
| O=C(N[C@@H]1C[C@@H]2CCC[C@@H]2N1)N1CCCc2ccccc21 | 0.0 |

### C7H14N4O

| isomer | relative enthalpy (kcal/mol) |
| --- | --- |
| C[C@@H]([C@@H](N)c1ncon1)N(C)C | 0.1 |
| C[C@@H]([C@H](N)c1ncon1)N(C)C | 0.0 |

### C7H11BrO3

| isomer | relative enthalpy (kcal/mol) |
| --- | --- |
| CC(=O)O[C@@H]1CCC[C@H](Br)O1 | 3.3 |
| CC(=O)O[C@@H]1CCC[C@@H](Br)O1 | 0.0 |

### C8H13N7O2

| isomer | relative enthalpy (kcal/mol) |
| --- | --- |
| O=C(Nc1nn[nH]n1)[C@@H]1N[C@@H]2NCC[C@H]2CO1 | 2.9 |
| O=C(Nc1nn[nH]n1)[C@@H]1N[C@H]2NCC[C@@H]2CO1 | 2.6 |
| O=C(Nc1nn[nH]n1)[C@@H]1N[C@H]2NCC[C@H]2CO1 | 1.1 |
| O=C(Nc1nn[nH]n1)[C@@H]1N[C@@H]2NCC[C@@H]2CO1 | 0.0 |

### C16H29FN6

| isomer | relative enthalpy (kcal/mol) |
| --- | --- |
| CC[C@@H]1C[C@@H](N)[C@H](F)c2cn(CN[C@H]3CCNC[C@@H]3NN)cc21 | 3.0 |
| CC[C@@H]1C[C@@H](N)[C@@H](F)c2cn(CN[C@H]3CCNC[C@H]3NN)cc21 | 0.8 |
| CC[C@@H]1C[C@@H](N)[C@H](F)c2cn(CN[C@@H]3CCNC[C@@H]3NN)cc21 | 0.0 |
| CC[C@@H]1C[C@@H](N)[C@H](F)c2cn(CN[C@H]3CCNC[C@H]3NN)cc21 | 0.0 |

### C9H13NO4

| isomer | relative enthalpy (kcal/mol) |
| --- | --- |
| O=C(O)CCC(=O)O/N=C\C1CCC1 | 0.5 |
| O=C(O)CCC(=O)O/N=C/C1CCC1 | 0.0 |